Proton affinities, calculated (gas phase, 298.15 K, ±0.03 eV)

COc1c(F)nnc([N+](=O)[O-])c1OC(CO)C(=O)O

| ion formed | atom | proton affinity (eV) |
| --- | --- | --- |
| COc1c(F)n[nH+]c([N+](=O)[O-])c1OC(CO)C(=O)O | N | 9.170 |
| COc1c(F)[nH+]nc([N+](=O)[O-])c1OC(CO)C(=O)O | N | 9.027 |
| COc1c(F)nnc([N+](=O)[O-])c1OC(CO)C(O)=[OH+] | O | 8.548 |

COc1c(F)nnc([N+](=O)[O-])c1OC1C(Cl)CCSCC1C(=O)O

| ion formed | atom | proton affinity (eV) |
| --- | --- | --- |
| COc1c(F)n[nH+]c([N+](=O)[O-])c1OC1C(Cl)CCSCC1C(=O)O | N | 9.343 |
| COc1c(F)[nH+]nc([N+](=O)[O-])c1OC1C(Cl)CCSCC1C(=O)O | N | 9.189 |
| COc1c(F)nnc([N+](=O)[O-])c1OC1C(Cl)CCSCC1C(O)=[OH+] | O | 8.590 |
| COc1c(F)nnc([N+](=O)[O-])c1OC1C(Cl)CC[SH+]CC1C(=O)O | S | 8.528 |
| COc1c(F)nnc([N+](=O)[O-])c1OC1C(Cl)CCSCC1C(=O)[OH2+] | O | 7.945 |

COc1c(N)c(C#CC(N)=O)cc(N)c1F

| ion formed | atom | proton affinity (eV) |
| --- | --- | --- |
| COc1c([NH3+])c(C#CC(N)=O)cc(N)c1F | N | 9.681 |
| COc1c(N)c(C#CC(N)=[OH+])cc(N)c1F | O | 9.414 |
| COc1c(N)c(C#CC(N)=O)cc([NH3+])c1F | N | 9.192 |